## Calculated enthalpies of isomers (isolated molecules, 298.15 K)

### C13H18N8OSi (±1.4 kJ/mol)

isomer: enthalpy above the lowest of these (kJ/mol)
- C[Si](C)(C)c1cnc2c(n1)[C@H](/N=C\c1nn[nH]n1)C[C@H]2C(N)=O: 9.0
- C[Si](C)(C)c1cnc2c(n1)[C@H](/N=C\c1nn[nH]n1)C[C@@H]2C(N)=O: 11.8
- C[Si](C)(C)c1cnc2c(n1)[C@H](/N=C/c1nn[nH]n1)C[C@@H]2C(N)=O: 3.6
- C[Si](C)(C)c1cnc2c(n1)[C@H](/N=C/c1nn[nH]n1)C[C@H]2C(N)=O: 0.0

### C9H14ClNSi (±2 kJ/mol)

- C[Si](C)(C)c1cccnc1CCl: 0.0
- Nc1ccc([C@H](Cl)CC[SiH3])cc1: 91.2
- NC[C@H]([SiH3])Cc1ccc(Cl)cc1: 127.6
- CN(C)C[SiH2]c1ccc(Cl)cc1: 153.4

### C5H8N2O4 (±2 kJ/mol)

- CCCC(=O)O/N=C/[N+](=O)[O-]: 573.9
- NC(=O)COC(=O)CC(N)=O: 0.0
- NC/C=N/OC(=O)CC(=O)O: 244.3
- NCC(=O)OC(=O)CC(N)=O: 53.5
- CC(=O)O/C=N\OC(=O)CN: 270.2
- NC(=O)/C=N/OC(=O)CCO: 238.5

### C7H11NO2 (±0.8 kJ/mol)

- COC(=O)/C=N\CC1CC1: 9.7
- COC(=O)/C=N/CC1CC1: 0.0